## Geometry (calculated, gas phase, Å, at the energy minimum)

49
C16H27NO4S
C -0.1739 -1.3451 -0.3244
C 2.5388 1.0175 2.4239
H 3.8007 2.9436 -1.2037
C 0.2372 0.1852 1.6088
H -0.0666 2.0198 -0.3775
H 3.2379 0.2805 2.0268
O -0.3834 -2.4525 0.5264
H 3.4519 0.6800 -0.1391
H 1.6589 -0.0119 -1.5720
H -2.7439 -2.1375 2.6697
C 0.8455 -0.4329 0.3418
H -0.2248 1.1438 1.3710
S 2.4498 2.3602 1.2133
H -0.3784 -4.9640 0.9445
C -1.8648 -4.1070 2.3308
H -0.5680 -0.4687 1.9464
H 0.9864 1.7789 -3.0646
O -1.1391 3.7537 -1.6419
H 3.2493 1.6756 -2.3234
C 2.6151 1.3666 -0.2958
H 0.1949 -1.6929 -1.2979
C 0.7474 2.3528 -2.1629
H -1.0281 -3.6817 2.8820
C -1.4710 -3.2753 0.1226
H 0.7012 0.9788 3.5359
H 1.4074 -0.5973 3.2356
H 1.6903 -1.0705 0.6250
H -2.2220 4.4666 -3.9295
H -3.9301 -3.3685 2.2961
C 2.9695 2.2904 -1.4573
O 1.8852 3.1326 -1.8043
C 1.3618 0.5739 -0.6912
H -2.2582 -4.9361 2.9159
H -1.0711 5.6940 -3.3739
C -1.2077 4.8421 -4.0341
H -3.6070 -3.1697 -0.0118
C -0.3378 3.3746 -2.4541
H -1.4115 -3.4518 -0.9566
H -1.1036 -0.7965 -0.4996
H -2.0651 -5.2890 0.5189
O -0.2637 3.8128 -3.7116
C 1.1997 0.3735 2.7773
N 0.2937 1.4607 -1.1442
H 2.9999 1.4418 3.3149
H -1.0011 5.1136 -5.0623
C -2.8116 -2.6824 0.5545
C -1.3844 -4.5491 0.9446
H -2.8780 -1.6150 0.3503
C -2.9276 -3.0178 2.0567
SMILES: COC(=O)[C@@H]1N[C@@H]2[C@H](COC3CCCC3)CCCS[C@@H]2CO1